Conformers, calculated (gas phase, atoms numbered as in the SMILES, hydrogens last, ±0.4 kJ/mol):

NCc1cc2ccc(F)cc2o1

| conformer | shape | energy above the lowest (kJ/mol) |
| --- | --- | --- |
| 1 | H13-N1-C2-C3 -60°; N1-C2-C3-C4 -113° | 0.0 |
| 2 | H13-N1-C2-C3 71°; N1-C2-C3-C4 12° | 3.0 |

NCc1cc2ccc(S)cc2o1

| conformer | shape | energy above the lowest (kJ/mol) |
| --- | --- | --- |
| 1 | H13-N1-C2-C3 -60°; N1-C2-C3-C4 -117°; C7-C8-S9-H20 -175° | 0.0 |
| 2 | H13-N1-C2-C3 -60°; N1-C2-C3-C4 -114°; C7-C8-S9-H20 19° | 0.1 |
| 3 | H13-N1-C2-C3 -61°; N1-C2-C3-C4 -117°; C7-C8-S9-H20 -28° | 0.1 |
| 4 | H13-N1-C2-C3 -172°; N1-C2-C3-C4 13°; C7-C8-S9-H20 26° | 3.2 |
| 5 | H13-N1-C2-C3 71°; N1-C2-C3-C4 11°; C7-C8-S9-H20 96° | 4.3 |